Conformers (calculated, isolated molecules, atoms numbered as in the SMILES, hydrogens last, ±0.1 kcal/mol)

O=Cc1ccc2nc(O)[nH]c2c1:

conformer: shape | ΔE (kcal/mol)
1: O1-C2-C3-C4 -180°; N7-C8-O9-H16 0° | 0.00
2: O1-C2-C3-C4 180°; N7-C8-O9-H16 -179° | 6.66
3: O1-C2-C3-C4 1°; N7-C8-O9-H16 180° | 7.51

C[Si](C)(C)[C@@](N)(C#N)CN:

1: C1-Si2-C5-N6 -52°; Si2-C5-N6-H20 -171°; Si2-C5-C9-N10 179°; C5-C9-N10-H24 -166° | 0.00
2: C1-Si2-C5-N6 -160°; Si2-C5-N6-H20 178°; Si2-C5-C9-N10 -58°; C5-C9-N10-H24 -68° | 1.09
3: C1-Si2-C5-N6 -173°; Si2-C5-N6-H20 175°; Si2-C5-C9-N10 180°; C5-C9-N10-H24 56° | 1.27
4: C1-Si2-C5-N6 72°; Si2-C5-N6-H20 -178°; Si2-C5-C9-N10 -66°; C5-C9-N10-H24 -56° | 2.38